## Bonds broken and formed (computed, gas phase, 298.15 K, bond dissociation enthalpies in kcal/mol, machine-learned potential, ±0.6 kcal/mol)

S=C(CC1CO1)OCC1CC1 + F → FCC1CO1 + S=COCC1CC1
Broken: C-C in S=C(CC1CO1)OCC1CC1 86.3, F-H in F 136.3
Formed: C-F in FCC1CO1 108.6, C-H in S=COCC1CC1 95.7
ΔH = 222.6 - 204.3 = 18.3 kcal/mol

CC(=O)OC(O)C(=O)Cc1ccc(F)cc1 + [H][H] → O=C(Cc1ccc(F)cc1)C(O)O + CC=O
Broken: O-C in CC(=O)OC(O)C(=O)Cc1ccc(F)cc1 95.9, H-H in [H][H] 104.1
Formed: O-H in O=C(Cc1ccc(F)cc1)C(O)O 104.8, C-H in CC=O 89.1
ΔH = 200.0 - 193.9 = 6.1 kcal/mol

CC(C)CC(=O)CC(=O)N=[N+]=[N-] + N → CC(C)N + CC(=O)CC(=O)N=[N+]=[N-]
Broken: C-C in CC(C)CC(=O)CC(=O)N=[N+]=[N-] 82.7, N-H in N 107.2
Formed: C-N in CC(C)N 85.9, C-H in CC(=O)CC(=O)N=[N+]=[N-] 96.3
ΔH = 189.9 - 182.2 = 7.7 kcal/mol

SC1CCCC(C2CC2)O1 + OO → OC1CC1 + OC1CCCC(S)O1
Broken: C-C in SC1CCCC(C2CC2)O1 98.2, O-O in OO 50.1
Formed: C-O in OC1CC1 102.7, C-O in OC1CCCC(S)O1 99.9
ΔH = 148.3 - 202.6 = -54.3 kcal/mol